# Reaction enthalpies from bond strengths (computed, isolated molecules, 298.15 K, bond dissociation enthalpies in kcal/mol, ±0.6 kcal/mol)

CC(C)(C)C1CC(=O)N(C=O)C1 + CCl → C + CC(C)(C)C1CN(C=O)C(=O)C1Cl
Broken: H-C in CC(C)(C)C1CC(=O)N(C=O)C1 93.6, C-Cl in CCl 83.6
Formed: H-C in C 104.7, C-Cl in CC(C)(C)C1CN(C=O)C(=O)C1Cl 74.2
ΔH = 177.2 - 178.9 = -1.7 kcal/mol

CC(C)(C)C1CC(=O)N(Cc2ccccc2)C1 + BrBr → CC(C)(C)Br + O=C1CC(Br)CN1Cc1ccccc1
Broken: C-C in CC(C)(C)C1CC(=O)N(Cc2ccccc2)C1 84.3, Br-Br in BrBr 46.0
Formed: C-Br in CC(C)(C)Br 71.1, C-Br in O=C1CC(Br)CN1Cc1ccccc1 68.3
ΔH = 130.3 - 139.4 = -9.1 kcal/mol